Reaction energies (calculated, isolated molecules, 298.15 K, from a machine-learned potential, ±3 kJ/mol):

reaction: heat of reaction (kJ/mol), ΔG (kJ/mol)
CC(=O)OCC(O)(O)c1ccccc1 = CC(=O)OCC(=O)c1ccccc1 + water (O): 24, -26
CC(=O)OCC(=O)c1ccccc1Cl + hydrogen chloride (Cl) = CC(=O)OCC(=O)c1ccccc1 + chlorine (ClCl): 109, 106
NCC1CCCCC1C(=O)OCCl + hydrogen chloride (Cl) = COC(=O)C1CCCCC1CN + chlorine (ClCl): 115, 112
CC1CCCCC1CN + methyl formate (COC=O) = COC(=O)C1CCCCC1CN + methane (C): -46, -36
CC(=O)OCOC(=O)C(N)Cc1cccc(Cl)c1 + hydrogen chloride (Cl) = CC(=O)OCOC(=O)C(N)Cc1ccccc1 + chlorine (ClCl): 122, 119
acetic acid (CC(=O)O) + NC(Cc1ccccc1)C(=O)OCO = CC(=O)OCOC(=O)C(N)Cc1ccccc1 + water (O): 9, 14